Computed bonds broken and formed (isolated molecules, 298.15 K, bond dissociation enthalpies in kJ/mol, ±2 kJ/mol)

CC(=O)C1=CC1C(F)F + ClCl -> CC(=O)C1=CC1(Cl)C(F)F + Cl: ΔH -127 kJ/mol
  broken: C-H in CC(=O)C1=CC1C(F)F 409, Cl-Cl in ClCl 242
  formed: C-Cl in CC(=O)C1=CC1(Cl)C(F)F 347, H-Cl in Cl 431